Calculated positions (Å) and forces (eV/Å, ±0.009), distorted molecules. Atoms in the order of the SMILES, hydrogens last

C=CC/C=C/[C@@H]1C[C@@H]1c1ccc(Cl)cc1:

Energy above the relaxed shape: 1.63 eV

C1: at (0.09, 4.16, 2.59); force (-0.86, -0.06, -1.19)
C2: at (0.25, 3.11, 1.72); force (-3.31, 3.84, 0.57)
C3: at (1.23, 2.10, 1.89); force (1.58, -3.25, -1.88)
C4: at (0.61, 0.71, 2.11); force (-0.41, -1.58, -3.18)
C5: at (0.64, -0.29, 1.09); force (-1.25, 1.97, 5.29)
C6: at (0.00, -1.58, 1.28); force (0.04, -1.01, 1.50)
C7: at (0.64, -2.89, 0.64); force (-1.60, 2.25, 0.75)
C8: at (-0.64, -2.30, 0.14); force (1.79, 1.23, -1.90)
C9: at (-0.60, -1.58, -1.20); force (-0.58, -0.51, 0.79)
C10: at (-1.47, -0.53, -1.41); force (0.77, 0.68, -1.88)
C11: at (-1.45, 0.12, -2.69); force (-4.13, 2.04, 4.20)
C12: at (-0.61, -0.31, -3.62); force (-1.09, 2.86, -3.77)
Cl13: at (-0.60, 0.53, -5.20); force (-0.04, -0.30, 0.63)
C14: at (0.18, -1.34, -3.48); force (2.34, -2.85, 1.11)
C15: at (0.21, -1.98, -2.25); force (1.06, -1.88, 0.82)
H16: at (0.72, 4.26, 3.46); force (0.26, 0.03, 0.18)
H17: at (-0.68, 4.98, 2.44); force (1.00, -1.29, 0.09)
H18: at (-0.53, 3.11, 0.90); force (1.40, -0.51, 0.79)
H19: at (1.87, 2.24, 2.75); force (0.41, 0.62, -0.07)
H20: at (1.80, 2.01, 0.89); force (-0.31, 0.17, 1.76)
H21: at (-0.07, 0.64, 2.97); force (0.42, -0.35, -0.34)
H22: at (1.24, -0.17, 0.27); force (1.37, 0.59, -2.00)
H23: at (-0.45, -1.73, 2.30); force (0.45, 0.14, -1.32)
H24: at (0.57, -3.72, 1.25); force (0.00, -1.62, 1.02)
H25: at (1.54, -2.73, 0.14); force (1.07, 0.18, -0.87)
H26: at (-1.52, -2.80, 0.35); force (-1.52, -0.97, 0.28)
H27: at (-2.05, -0.14, -0.60); force (-0.56, 0.16, 0.28)
H28: at (-2.25, 0.96, -2.77); force (1.93, -1.43, -0.41)
H29: at (0.79, -1.65, -4.29); force (0.55, -0.34, -0.51)
H30: at (0.89, -2.86, -2.02); force (-0.79, 1.19, -0.75)

C=C[C@@H](O/C=C/C(N)=O)C(F)F:

Energy above the relaxed shape: 7.34 eV

C1: at (-0.94, -2.00, 1.24); force (3.24, -0.83, -0.50)
C2: at (0.43, -2.10, 1.00); force (-2.02, 1.44, 0.52)
C3: at (1.26, -0.83, 0.84); force (4.93, -5.24, -3.39)
O4: at (0.55, 0.24, 0.65); force (-2.63, 4.96, 0.94)
C5: at (-0.04, 0.50, -0.52); force (-0.09, -3.49, -2.65)
C6: at (-0.95, 1.47, -0.85); force (4.87, 1.40, 5.59)
C7: at (-1.24, 1.67, -2.22); force (-6.67, 4.06, 4.29)
N8: at (-2.34, 2.82, -2.03); force (0.29, -3.66, -8.77)
O9: at (-1.54, 0.83, -2.95); force (1.11, -2.67, -4.44)
C10: at (2.61, -0.73, 1.98); force (-9.65, 7.44, -4.05)
F11: at (3.16, 0.42, 1.31); force (1.30, -2.33, 2.12)
F12: at (3.04, -1.87, 1.98); force (4.40, -4.65, 0.19)
H13: at (-1.46, -1.09, 1.11); force (-0.21, 0.99, 0.22)
H14: at (-1.53, -2.82, 1.55); force (-0.19, -0.71, -0.19)
H15: at (0.97, -3.03, 0.90); force (-0.19, -0.14, 0.49)
H16: at (2.01, -0.92, -0.21); force (-1.79, -0.36, 2.53)
H17: at (0.17, -0.47, -1.32); force (-0.56, 3.12, 1.95)
H18: at (-1.02, 2.41, 0.00); force (-0.01, -2.76, -2.65)
H19: at (-2.64, 3.13, -3.12); force (0.83, -0.46, 4.25)
H20: at (-2.20, 3.47, -1.37); force (0.97, 3.48, 2.37)
H21: at (1.86, -0.46, 2.74); force (2.09, 0.42, 1.19)

C=C[C@@H](Cc1ccccc1)OC(=O)CB(O)O:

Energy above the relaxed shape: 0.86 eV

C1: at (-2.03, 1.10, -3.00); force (0.35, 0.98, 3.14)
C2: at (-1.86, 1.40, -1.66); force (1.10, -1.34, -2.58)
C3: at (-0.61, 0.99, -0.93); force (-0.37, -0.86, -1.10)
C4: at (0.03, 2.11, -0.20); force (0.58, 1.20, 0.57)
C5: at (1.30, 1.75, 0.51); force (1.73, -0.31, -1.17)
C6: at (1.33, 1.29, 1.80); force (-2.25, -0.42, 2.54)
C7: at (2.47, 0.85, 2.49); force (0.95, 1.36, -4.33)
C8: at (3.65, 0.90, 1.71); force (0.69, -0.74, 2.56)
C9: at (3.69, 1.35, 0.40); force (0.42, -0.41, 1.17)
C10: at (2.55, 1.76, -0.19); force (-2.58, 0.30, 0.25)
O11: at (-0.96, 0.01, 0.07); force (-0.17, 0.40, 0.59)
C12: at (-0.96, -1.27, -0.27); force (0.18, 0.33, 0.17)
O13: at (-0.68, -1.64, -1.37); force (0.48, -0.42, -1.82)
C14: at (-1.32, -2.18, 0.80); force (-1.37, -0.80, 2.28)
B15: at (-2.11, -3.52, 0.34); force (0.29, 0.77, 1.75)
O16: at (-1.98, -3.95, -0.89); force (-0.61, -1.40, -1.27)
O17: at (-2.83, -4.23, 1.28); force (2.59, 5.11, 1.50)
H18: at (-2.91, 1.44, -3.49); force (-0.49, 0.03, -0.46)
H19: at (-1.27, 0.59, -3.54); force (0.19, -0.24, -0.23)
H20: at (-2.59, 1.90, -1.08); force (-0.75, 0.45, 0.30)
H21: at (0.11, 0.54, -1.63); force (-0.33, 0.04, 0.22)
H22: at (0.25, 2.90, -0.92); force (-0.14, -0.03, 0.05)
H23: at (-0.68, 2.50, 0.53); force (-0.18, 0.15, 0.05)
H24: at (0.36, 1.28, 2.37); force (0.99, 0.02, -0.73)
H25: at (2.43, 0.55, 3.47); force (0.02, -0.64, 1.90)
H26: at (4.60, 0.62, 2.22); force (-0.65, 0.11, -0.57)
H27: at (4.62, 1.38, -0.10); force (0.70, 0.04, -0.52)
H28: at (2.55, 2.10, -1.18); force (0.07, 0.42, -1.21)
H29: at (-1.91, -1.66, 1.58); force (0.50, -0.29, -0.47)
H30: at (-0.42, -2.55, 1.33); force (-0.16, 0.27, -0.33)
H31: at (-1.47, -3.37, -1.45); force (0.41, 0.53, -0.20)
H32: at (-3.18, -4.96, 0.95); force (-2.19, -4.60, -2.07)

C=CC[C@@H]1N[C@@H]1F:

Energy above the relaxed shape: 0.81 eV

C1: at (-1.45, -1.38, 1.82); force (-0.63, -2.88, 3.06)
C2: at (-0.58, -0.54, 1.41); force (1.87, 3.02, -1.90)
C3: at (-0.75, 0.30, 0.15); force (3.94, 0.36, 1.44)
C4: at (0.43, -0.03, -0.81); force (-0.82, 2.75, 0.56)
N5: at (1.72, 0.60, -0.51); force (0.09, 0.90, 0.46)
C6: at (0.96, 1.10, -1.62); force (1.93, -1.49, -3.43)
F7: at (0.44, 2.36, -1.68); force (0.24, -0.70, 0.82)
H8: at (-2.32, -1.63, 1.31); force (-1.18, -0.04, -0.70)
H9: at (-1.27, -1.96, 2.77); force (-0.16, 0.57, -1.02)
H10: at (0.36, -0.32, 1.89); force (0.13, -0.18, 0.55)
H11: at (-1.61, 0.02, -0.31); force (-2.51, -0.22, -1.36)
H12: at (-0.66, 1.40, 0.40); force (-0.45, -1.09, -0.29)
H13: at (0.42, -0.99, -1.20); force (0.01, -1.60, -0.83)
H14: at (2.59, 0.13, -0.80); force (-0.88, 0.10, 0.13)
H15: at (1.48, 0.87, -2.69); force (-1.57, 0.53, 2.51)